Conformers, calculated (isolated molecules, atoms numbered as in the SMILES, hydrogens last, machine-learned potential, ±0.004 eV)

C=C/C=C\C=C\[S@](C)=O:

conformer	shape	energy above the lowest (eV)
1	C1-C2-C3-C4 180°; C3-C4-C5-C6 179°; C5-C6-S7-C8 118°	0.000
2	C1-C2-C3-C4 179°; C3-C4-C5-C6 -179°; C5-C6-S7-C8 -121°	0.077
3	C1-C2-C3-C4 173°; C3-C4-C5-C6 -40°; C5-C6-S7-C8 118°	0.139
4	C1-C2-C3-C4 -41°; C3-C4-C5-C6 174°; C5-C6-S7-C8 121°	0.141
5	C1-C2-C3-C4 39°; C3-C4-C5-C6 -173°; C5-C6-S7-C8 117°	0.143

C=C/C=C/C=C/[N+](=O)[O-]:

conformer	shape	energy above the lowest (eV)
1	C1-C2-C3-C4 180°; C3-C4-C5-C6 180°; C5-C6-N7-O8 180°	0.000
2	C1-C2-C3-C4 27°; C3-C4-C5-C6 180°; C5-C6-N7-O8 1°	0.134
3	C1-C2-C3-C4 -180°; C3-C4-C5-C6 25°; C5-C6-N7-O8 -1°	0.140
4	C1-C2-C3-C4 -30°; C3-C4-C5-C6 -29°; C5-C6-N7-O8 -180°	0.273

C=C/C=C/C=C\[N+](=O)[O-]:

conformer	shape	energy above the lowest (eV)
1	C1-C2-C3-C4 -180°; C3-C4-C5-C6 179°; C5-C6-N7-O8 4°	0.000
2	C1-C2-C3-C4 23°; C3-C4-C5-C6 -180°; C5-C6-N7-O8 176°	0.132
3	C1-C2-C3-C4 180°; C3-C4-C5-C6 33°; C5-C6-N7-O8 37°	0.279

C=C/C=C\C=C\[N+](=O)[O-]:

conformer	shape	energy above the lowest (eV)
1	C1-C2-C3-C4 -180°; C3-C4-C5-C6 -180°; C5-C6-N7-O8 180°	0.000
2	C1-C2-C3-C4 -42°; C3-C4-C5-C6 173°; C5-C6-N7-O8 1°	0.128
3	C1-C2-C3-C4 -48°; C3-C4-C5-C6 -45°; C5-C6-N7-O8 -2°	0.346

C=C/C=C/C=C\[SiH3]:

conformer	shape	energy above the lowest (eV)
1	C1-C2-C3-C4 -180°; C3-C4-C5-C6 -179°	0.000
2	C1-C2-C3-C4 180°; C3-C4-C5-C6 -37°	0.124
3	C1-C2-C3-C4 29°; C3-C4-C5-C6 -180°	0.133
4	C1-C2-C3-C4 -33°; C3-C4-C5-C6 -38°	0.253
5	C1-C2-C3-C4 29°; C3-C4-C5-C6 -38°	0.271